# Tautomers, computed (isolated molecules, 298.15 K, ±0.4 kcal/mol)

tautomer A	tautomer B	ΔH (A to B) (kcal/mol)	ΔG (A to B) (kcal/mol)
C=C(C=CN)C(F)(F)F	C=C(CC=N)C(F)(F)F	3.0	2.4